Calculated bonds broken and formed (isolated molecules, 298.15 K, bond dissociation enthalpies in kcal/mol, machine-learned potential, ±0.6 kcal/mol)

NC(=O)C1CC(Cc2ccccc2)C(=O)O1 + C -> CCc1ccccc1 + NC(=O)C1CCC(=O)O1: ΔH 6.1 kcal/mol
  broken: C-C in NC(=O)C1CC(Cc2ccccc2)C(=O)O1 73.9, C-H in C 104.7
  formed: C-C in CCc1ccccc1 77.5, C-H in NC(=O)C1CCC(=O)O1 95.0

NC(=O)C1CC(Cc2ccccc2)OC1=O + O -> Oc1ccccc1 + CC1CC(C(N)=O)C(=O)O1: ΔH 9.9 kcal/mol
  broken: C-C in NC(=O)C1CC(Cc2ccccc2)OC1=O 106.0, O-H in O 118.6
  formed: C-O in Oc1ccccc1 111.3, C-H in CC1CC(C(N)=O)C(=O)O1 103.4